# Reaction enthalpies from bond strengths, calculated (gas phase, 298.15 K, bond dissociation enthalpies in kJ/mol, ±2 kJ/mol)

N#CCC=CN=[N+]=[N-] + methane, C → CC=CN=[N+]=[N-] + acetonitrile, CC#N
Broken: C-C in N#CCC=CN=[N+]=[N-] 397.7, C-H in methane, C 438.0
Formed: C-C in CC=CN=[N+]=[N-] 433.5, C-H in acetonitrile, CC#N 403.1
ΔH = 835.7 - 836.6 = -0.9 kJ/mol

[N-]=[N+]=NC=CC1CO1 + hydrogen, [H][H] → C=CN=[N+]=[N-] + ethylene oxide, C1CO1
Broken: C-C in [N-]=[N+]=NC=CC1CO1 457.3, H-H in hydrogen, [H][H] 435.4
Formed: C-H in C=CN=[N+]=[N-] 472.9, C-H in ethylene oxide, C1CO1 434.8
ΔH = 892.7 - 907.7 = -15.0 kJ/mol